**Isomers (calculated, gas phase, 298.15 K, ±0.9 kJ/mol)**

C10H16O

| isomer | ΔH relative to the lowest isomer listed (kJ/mol) |
| --- | --- |
| C1CC[C@]23C[C@@H]2OCC[C@H]3C1 | 278 |
| C1CC[C@]23C[C@H]2OCC[C@@H]3C1 | 15 |
| C1CC[C@]23C[C@H]2OCC[C@H]3C1 | 0 |

C14H14

| isomer | ΔH relative to the lowest isomer listed (kJ/mol) |
| --- | --- |
| C#C[C@H]1CCC=C[C@H]1c1ccccc1 | 4 |
| C#C[C@H]1CCC=C[C@@H]1c1ccccc1 | 0 |

C9H9NO2

| isomer | ΔH relative to the lowest isomer listed (kJ/mol) |
| --- | --- |
| COC(=O)[C@@H]1C=C[C@H](C#N)C=C1 | 1 |
| COC(=O)[C@@H]1C=C[C@@H](C#N)C=C1 | 0 |